Isomers, calculated (gas phase, 298.15 K, ±1 kJ/mol):

**C8H15NO2**

isomer	ΔH relative to the lowest isomer listed (kJ/mol)
CC(=O)O[C@H]1N[C@H]1C(C)(C)C	8
CC(=O)O[C@H]1N[C@@H]1C(C)(C)C	0

**C10H18N2OS**

isomer	ΔH relative to the lowest isomer listed (kJ/mol)
CC(=O)N[C@]12CCCS[C@@H]1CCNC2	0
CC(=O)N[C@]12CCCS[C@H]1CCNC2	6

**C8H9F3O3**

isomer	ΔH relative to the lowest isomer listed (kJ/mol)
O=C(/C=C/C1CC1)OCOC(F)(F)F	1
O=C(/C=C\C1CC1)OCOC(F)(F)F	0

**C16H30N3PS**

isomer	ΔH relative to the lowest isomer listed (kJ/mol)
CP(C)[C@H]1[C@@H]2NCN[C@H]2N[C@H]1/C=C/[C@H]1CCCCCSC1	54
CP(C)[C@H]1[C@H]2NCN[C@@H]2N[C@@H]1/C=C\[C@H]1CCCCCSC1	61
CP(C)[C@H]1[C@H]2NCN[C@@H]2N[C@@H]1/C=C/[C@@H]1CCCCCSC1	58
CP(C)[C@H]1[C@H]2NCN[C@H]2N[C@H]1/C=C/[C@H]1CCCCCSC1	0